Computed tautomeric equilibria (gas phase, 298.15 K, machine-learned potential, ±0.03 eV):

| tautomer A | tautomer B | ΔH (A to B) (eV) | ΔG (A to B) (eV) |
| --- | --- | --- | --- |
| CC(O)=NCCc1cccc(C(=O)O)c1 | CC(=O)NCCc1cccc(C(=O)O)c1 | -0.517 | -0.557 |
| C=C(O)NCCc1cccc(C(=O)O)c1 | CC(=O)NCCc1cccc(C(=O)O)c1 | -1.082 | -1.124 |